Reaction enthalpies from bond strengths, calculated (isolated molecules, 298.15 K, bond dissociation enthalpies in kJ/mol, from a machine-learned potential, ±2 kJ/mol):

NCc1ncc(O)cn1 + CCl -> CN + Oc1cnc(CCl)nc1; broken N-C in NCc1ncc(O)cn1 316, C-Cl in CCl 350; formed N-C in CN 352, C-Cl in Oc1cnc(CCl)nc1 302; ΔH 666 - 654 = 12 kJ/mol

NCc1ncc([N+](=O)[O-])cn1 + Cl -> O=[N+]([O-])c1cnc(CCl)nc1 + N; broken C-N in NCc1ncc([N+](=O)[O-])cn1 316, Cl-H in Cl 431; formed C-Cl in O=[N+]([O-])c1cnc(CCl)nc1 297, N-H in N 449; ΔH 747 - 746 = 1 kJ/mol

Nc1cnc(F)nc1 + ClCl -> Fc1ncc(Cl)cn1 + NCl; broken C-N in Nc1cnc(F)nc1 442, Cl-Cl in ClCl 242; formed C-Cl in Fc1ncc(Cl)cn1 407, N-Cl in NCl 256; ΔH 684 - 663 = 21 kJ/mol

Nc1cnc(S)nc1 + S -> Sc1cnc(S)nc1 + N; broken C-N in Nc1cnc(S)nc1 439, S-H in S 380; formed C-S in Sc1cnc(S)nc1 372, N-H in N 449; ΔH 819 - 821 = -2 kJ/mol